Calculated positions (nm), relaxed molecules. Atoms in the order of the SMILES, hydrogens last

atom	x (nm)	y (nm)	z (nm)
C1	-0.2694	0.2920	-0.0082
C2	-0.1581	0.3596	-0.0355
C3	-0.0297	0.3457	0.0409
C4	0.0087	0.4744	0.1126
Cl5	0.0414	0.6046	-0.0045
O6	-0.0372	0.2496	0.1451
C7	-0.0155	0.1192	0.1129
C8	-0.0051	0.0657	-0.0092
C9	0.0223	-0.0768	-0.0314
C10	-0.0265	-0.1395	-0.1470
C11	-0.0053	-0.2740	-0.1703
C12	0.0662	-0.3507	-0.0783
O13	0.0819	-0.4820	-0.1100
C14	0.1530	-0.5620	-0.0177
C15	0.1170	-0.2904	0.0363
C16	0.0956	-0.1545	0.0580
H17	-0.2731	0.2192	0.0716
H18	-0.3592	0.3080	-0.0660
H19	-0.1560	0.4318	-0.1160
H20	0.0516	0.3188	-0.0272
H21	-0.0718	0.5076	0.1776
H22	0.0993	0.4590	0.1702
H23	-0.0085	0.0595	0.2028
H24	-0.0223	0.1265	-0.0970
H25	-0.0828	-0.0813	-0.2189
H26	-0.0436	-0.3220	-0.2593
H27	0.1535	-0.6623	-0.0591
H28	0.1039	-0.5631	0.0798
H29	0.2558	-0.5271	-0.0060
H30	0.1749	-0.3467	0.1080
H31	0.1391	-0.1084	0.1457

SMILES: C=C[C@@H](CCl)O/C=C/c1ccc(OC)cc1


atom	x (nm)	y (nm)	z (nm)
N1	-0.1492	-0.2955	-0.0471
C2	-0.1271	-0.2335	0.0832
C3	-0.0225	-0.1240	0.0727
C4	-0.0730	-0.0086	-0.0091
O5	-0.1814	-0.0012	-0.0594
O6	0.0108	0.0985	-0.0282
N7	0.1377	0.0856	0.0337
C8	0.2057	0.1911	0.0092
Si9	0.1434	0.3375	-0.0924
H10	-0.2040	-0.3797	-0.0366
H11	-0.2029	-0.2323	-0.1050
H12	-0.0889	-0.3098	0.1511
H13	-0.2179	-0.1920	0.1279
H14	0.0060	-0.0864	0.1710
H15	0.0685	-0.1624	0.0266
H16	0.3045	0.1875	0.0540
H17	0.0265	0.3969	-0.0259
H18	0.1103	0.2932	-0.2285
H19	0.2537	0.4352	-0.0967

SMILES: NCCC(=O)O/N=C\[SiH3]


atom	x (nm)	y (nm)	z (nm)
C1	0.2034	-0.1540	0.1719
S2	0.0864	-0.0191	0.1869
O3	0.1583	0.0957	0.2463
C4	0.0753	0.0147	0.0061
C5	0.0087	0.1503	-0.0146
C6	-0.1418	0.1201	-0.0092
C7	-0.1554	-0.0154	-0.0773
C8	-0.1740	-0.0065	-0.2279
O9	-0.1813	0.0973	-0.2884
C10	-0.0217	-0.0858	-0.0533
O11	0.0017	-0.2015	-0.0785
H12	0.2185	-0.1946	0.2716
H13	0.2965	-0.1130	0.1332
H14	0.1625	-0.2295	0.1050
H15	0.1759	0.0049	-0.0345
H16	0.0411	0.2225	0.0600
H17	0.0354	0.1883	-0.1131
H18	-0.2005	0.1965	-0.0595
H19	-0.1752	0.1129	0.0943
H20	-0.2350	-0.0797	-0.0392
H21	-0.1788	-0.1037	-0.2795

SMILES: C[S@@](=O)[C@@H]1CC[C@@H](C=O)C1=O